Bonds broken and formed, calculated (isolated molecules, 298.15 K, bond dissociation enthalpies in kJ/mol, machine-learned potential, ±2 kJ/mol)

C=CCCC(N)C#N + hydrogen peroxide (OO) → C=CCCC(N)O + N#CO
Broken: C-C in C=CCCC(N)C#N 475, O-O in hydrogen peroxide (OO) 210
Formed: C-O in C=CCCC(N)O 396, C-O in N#CO 492
ΔH = 685 - 888 = -203 kJ/mol